**Conformers (computed, isolated molecules, atoms numbered as in the SMILES, hydrogens last, ±0.1 kcal/mol)**

COCCC(F)=C=O:

conformer  shape                                                  relative energy (kcal/mol)
1          C1-O2-C3-C4 -175°; O2-C3-C4-C5 68°; C3-C4-C5-F6 68°    0.00
2          C1-O2-C3-C4 -180°; O2-C3-C4-C5 -176°; C3-C4-C5-F6 66°  0.18
3          C1-O2-C3-C4 -75°; O2-C3-C4-C5 -173°; C3-C4-C5-F6 64°   1.43
4          C1-O2-C3-C4 79°; O2-C3-C4-C5 64°; C3-C4-C5-F6 63°      1.47
5          C1-O2-C3-C4 83°; O2-C3-C4-C5 -177°; C3-C4-C5-F6 67°    1.52

CO[C@@H]1CCCC[C@H]1N:

conformer  shape                                                                           relative energy (kcal/mol)
1          C1-O2-C3-C4 -80°; C7-C8-N9-H23 179°; O2 on C3 equatorial; N9 on C8 equatorial   0.00
2          C1-O2-C3-C4 57°; C7-C8-N9-H23 168°; O2 on C3 equatorial; N9 on C8 equatorial    2.37
3          C1-O2-C3-C4 -144°; C7-C8-N9-H23 -64°; O2 on C3 equatorial; N9 on C8 equatorial  3.13
4          C1-O2-C3-C4 77°; C7-C8-N9-H23 79°; O2 on C3 equatorial; N9 on C8 equatorial     4.02
5          C1-O2-C3-C4 -79°; C7-C8-N9-H23 180°                                             6.05

CO[C@@H]1CN[C@@](F)([C@H]([C@@H](C)C(F)(F)F)[C@H](C)N(C)C)C1:

conformer  shape                                                                                                                         relative energy (kcal/mol)
1          C1-O2-C3-C4 -69°; N5-C6-C8-C9 -158°; C6-C8-C9-C10 -43°; C8-C9-C11-F12 -88°; C6-C8-C15-C16 -44°                                0.00
2          C1-O2-C3-C4 -171°; N5-C6-C8-C9 -152°; C6-C8-C9-C10 143°; C8-C9-C11-F12 164°; C6-C8-C15-C16 -44°                               0.83
3          C1-O2-C3-C4 -68°; N5-C6-C8-C9 -151°; C6-C8-C9-C10 144°; C8-C9-C11-F12 46°; C6-C8-C15-C16 -44°                                 1.11
4          C1-O2-C3-C4 -69°; N5-C6-C8-C9 -153°; C6-C8-C9-C10 142°; C8-C9-C11-F12 46°; C6-C8-C15-C16 -43°                                 1.14
5          C1-O2-C3-C4 62°; N5-C6-C8-C9 158°; C6-C8-C9-C10 65°; C8-C9-C11-F12 -167°; C6-C8-C15-C16 57°; hydrogen bond N5-H···N17 2.25 Å  2.44

CC(=O)c1cc2ccc(O)cc2o1:

conformer  shape                                  relative energy (kcal/mol)
1          C1-C2-C4-C5 -180°; C8-C9-O10-H20 -1°   0.00
2          C1-C2-C4-C5 180°; C8-C9-O10-H20 -180°  0.01
3          C1-C2-C4-C5 0°; C8-C9-O10-H20 -180°    1.09
4          C1-C2-C4-C5 1°; C8-C9-O10-H20 0°       1.35

NC[C@@H]1C(=O)NC(=O)[C@H]1c1ccco1:

conformer  shape                                                    relative energy (kcal/mol)
1          H15-N1-C2-C3 -80°; N1-C2-C3-C4 56°; C7-C9-C10-C11 -118°  0.00
2          H15-N1-C2-C3 -82°; N1-C2-C3-C4 57°; C7-C9-C10-C11 -7°    0.20
3          H15-N1-C2-C3 51°; N1-C2-C3-C4 -67°; C7-C9-C10-C11 -5°    2.04
4          H15-N1-C2-C3 67°; N1-C2-C3-C4 178°; C7-C9-C10-C11 -121°  2.15